# Computed bond dissociation enthalpy by substituent (isolated molecules, 298.15 K, ±0.5 kcal/mol)

| substituent | molecule | product | bond dissociation enthalpy (kcal/mol) |
| --- | --- | --- | --- |
| tert-butyl | COc1ccc(C(C)(C)C)[nH]1 | COc1c[c]c(C(C)(C)C)[nH]1 + [H] | 118.7 |
| phenyl | COc1ccc(-c2ccccc2)[nH]1 | COc1c[c]c(-c2ccccc2)[nH]1 + [H] | 118.9 |
| dimethylamino | COc1ccc(N(C)C)[nH]1 | COc1c[c]c(N(C)C)[nH]1 + [H] | 119.0 |
| acetyl | COc1ccc(C(C)=O)[nH]1 | COc1c[c]c(C(C)=O)[nH]1 + [H] | 119.0 |
| aminomethyl | COc1ccc(CN)[nH]1 | COc1c[c]c(CN)[nH]1 + [H] | 119.0 |
| isopropyl | COc1ccc(C(C)C)[nH]1 | COc1c[c]c(C(C)C)[nH]1 + [H] | 119.0 |
| ethyl | CCc1ccc(OC)[nH]1 | CCc1[c]cc(OC)[nH]1 + [H] | 119.1 |
| methyl | COc1ccc(C)[nH]1 | COc1c[c]c(C)[nH]1 + [H] | 119.1 |
| benzyl | COc1ccc(Cc2ccccc2)[nH]1 | COc1c[c]c(Cc2ccccc2)[nH]1 + [H] | 119.1 |
| H | COc1ccc[nH]1 | COc1c[c]c[nH]1 + [H] | 119.1 |
| hydroxymethyl | COc1ccc(CO)[nH]1 | COc1c[c]c(CO)[nH]1 + [H] | 119.1 |
| cyclopropyl | COc1ccc(C2CC2)[nH]1 | COc1c[c]c(C2CC2)[nH]1 + [H] | 119.1 |
| amino | COc1ccc(N)[nH]1 | COc1c[c]c(N)[nH]1 + [H] | 119.2 |
| vinyl | C=Cc1ccc(OC)[nH]1 | C=Cc1[c]cc(OC)[nH]1 + [H] | 119.3 |
| formyl | COc1ccc(C=O)[nH]1 | COc1c[c]c(C=O)[nH]1 + [H] | 119.5 |
| methylthio | COc1ccc(SC)[nH]1 | COc1c[c]c(SC)[nH]1 + [H] | 119.5 |
| hydroxy | COc1ccc(O)[nH]1 | COc1c[c]c(O)[nH]1 + [H] | 119.6 |
| mercapto | COc1ccc(S)[nH]1 | COc1c[c]c(S)[nH]1 + [H] | 119.6 |
| acetamido | COc1ccc(NC(C)=O)[nH]1 | COc1c[c]c(NC(C)=O)[nH]1 + [H] | 119.8 |
| ethynyl | C#Cc1ccc(OC)[nH]1 | C#Cc1[c]cc(OC)[nH]1 + [H] | 119.9 |
| methoxycarbonyl | COC(=O)c1ccc(OC)[nH]1 | COC(=O)c1[c]cc(OC)[nH]1 + [H] | 119.9 |
| carboxy | COc1ccc(C(=O)O)[nH]1 | COc1c[c]c(C(=O)O)[nH]1 + [H] | 120.0 |
| methoxy | COc1ccc(OC)[nH]1 | COc1[c]cc(OC)[nH]1 + [H] | 120.1 |
| trifluoromethyl | COc1ccc(C(F)(F)F)[nH]1 | COc1c[c]c(C(F)(F)F)[nH]1 + [H] | 120.1 |
| cyano | COc1ccc(C#N)[nH]1 | COc1c[c]c(C#N)[nH]1 + [H] | 120.3 |
| bromo | COc1ccc(Br)[nH]1 | COc1c[c]c(Br)[nH]1 + [H] | 120.3 |
| methylsulfonyl | COc1ccc(S(C)(=O)=O)[nH]1 | COc1c[c]c(S(C)(=O)=O)[nH]1 + [H] | 120.4 |
| chloro | COc1ccc(Cl)[nH]1 | COc1c[c]c(Cl)[nH]1 + [H] | 120.5 |
| acetoxy | COc1ccc(OC(C)=O)[nH]1 | COc1c[c]c(OC(C)=O)[nH]1 + [H] | 120.7 |
| fluoro | COc1ccc(F)[nH]1 | COc1c[c]c(F)[nH]1 + [H] | 121.1 |
| nitro | COc1ccc([N+](=O)[O-])[nH]1 | COc1c[c]c([N+](=O)[O-])[nH]1 + [H] | 121.4 |

| substituent | molecule | product | bond dissociation enthalpy (kcal/mol) |
| --- | --- | --- | --- |
| carbamoyl | NC(=O)CNS(=O)(=O)Cc1ccccc1 | [NH]CC(N)=O + O=[S](=O)Cc1ccccc1 | 74.3 |
| nitro | O=[N+]([O-])CNS(=O)(=O)Cc1ccccc1 | [NH]C[N+](=O)[O-] + O=[S](=O)Cc1ccccc1 | 74.5 |
| ethynyl | C#CCNS(=O)(=O)Cc1ccccc1 | C#CC[NH] + O=[S](=O)Cc1ccccc1 | 75.2 |
| H | CNS(=O)(=O)Cc1ccccc1 | C[NH] + O=[S](=O)Cc1ccccc1 | 75.2 |
| carboxy | O=C(O)CNS(=O)(=O)Cc1ccccc1 | [NH]CC(=O)O + O=[S](=O)Cc1ccccc1 | 75.3 |
| mercapto | O=S(=O)(Cc1ccccc1)NCS | O=[S](=O)Cc1ccccc1 + [NH]CS | 75.5 |
| dimethylamino | CN(C)CNS(=O)(=O)Cc1ccccc1 | CN(C)C[NH] + O=[S](=O)Cc1ccccc1 | 75.5 |
| tert-butyl | CC(C)(C)CNS(=O)(=O)Cc1ccccc1 | CC(C)(C)C[NH] + O=[S](=O)Cc1ccccc1 | 75.5 |
| trifluoromethyl | O=S(=O)(Cc1ccccc1)NCC(F)(F)F | O=[S](=O)Cc1ccccc1 + [NH]CC(F)(F)F | 75.6 |
| hydroxymethyl | O=S(=O)(Cc1ccccc1)NCCO | O=[S](=O)Cc1ccccc1 + [NH]CCO | 75.6 |
| methyl | CCNS(=O)(=O)Cc1ccccc1 | CC[NH] + O=[S](=O)Cc1ccccc1 | 75.7 |
| cyano | N#CCNS(=O)(=O)Cc1ccccc1 | N#CC[NH] + O=[S](=O)Cc1ccccc1 | 75.7 |
| methoxycarbonyl | COC(=O)CNS(=O)(=O)Cc1ccccc1 | COC(=O)C[NH] + O=[S](=O)Cc1ccccc1 | 75.8 |
| chloro | O=S(=O)(Cc1ccccc1)NCCl | O=[S](=O)Cc1ccccc1 + [NH]CCl | 75.8 |
| amino | NCNS(=O)(=O)Cc1ccccc1 | [NH]CN + O=[S](=O)Cc1ccccc1 | 75.8 |
| ethyl | CCCNS(=O)(=O)Cc1ccccc1 | CCC[NH] + O=[S](=O)Cc1ccccc1 | 75.8 |
| isopropyl | CC(C)CNS(=O)(=O)Cc1ccccc1 | CC(C)C[NH] + O=[S](=O)Cc1ccccc1 | 75.9 |
| methylthio | CSCNS(=O)(=O)Cc1ccccc1 | CSC[NH] + O=[S](=O)Cc1ccccc1 | 76.0 |
| bromo | O=S(=O)(Cc1ccccc1)NCBr | O=[S](=O)Cc1ccccc1 + [NH]CBr | 76.0 |
| vinyl | C=CCNS(=O)(=O)Cc1ccccc1 | C=CC[NH] + O=[S](=O)Cc1ccccc1 | 76.1 |
| formyl | O=CCNS(=O)(=O)Cc1ccccc1 | [NH]CC=O + O=[S](=O)Cc1ccccc1 | 76.1 |
| cyclopropyl | O=S(=O)(Cc1ccccc1)NCC1CC1 | O=[S](=O)Cc1ccccc1 + [NH]CC1CC1 | 76.2 |
| fluoro | O=S(=O)(Cc1ccccc1)NCF | O=[S](=O)Cc1ccccc1 + [NH]CF | 76.3 |
| methylsulfonyl | CS(=O)(=O)CNS(=O)(=O)Cc1ccccc1 | CS(=O)(=O)C[NH] + O=[S](=O)Cc1ccccc1 | 76.8 |
| aminomethyl | NCCNS(=O)(=O)Cc1ccccc1 | [NH]CCN + O=[S](=O)Cc1ccccc1 | 76.8 |
| methoxy | COCNS(=O)(=O)Cc1ccccc1 | COC[NH] + O=[S](=O)Cc1ccccc1 | 76.9 |
| acetyl | CC(=O)CNS(=O)(=O)Cc1ccccc1 | CC(=O)C[NH] + O=[S](=O)Cc1ccccc1 | 77.0 |
| phenyl | O=S(=O)(Cc1ccccc1)NCc1ccccc1 | O=[S](=O)Cc1ccccc1 + [NH]Cc1ccccc1 | 77.3 |
| acetoxy | CC(=O)OCNS(=O)(=O)Cc1ccccc1 | CC(=O)OC[NH] + O=[S](=O)Cc1ccccc1 | 77.7 |
| hydroxy | O=S(=O)(Cc1ccccc1)NCO | O=[S](=O)Cc1ccccc1 + [NH]CO | 77.8 |
| acetamido | CC(=O)NCNS(=O)(=O)Cc1ccccc1 | CC(=O)NC[NH] + O=[S](=O)Cc1ccccc1 | 79.1 |

| substituent | molecule | product | bond dissociation enthalpy (kcal/mol) |
| --- | --- | --- | --- |
| dimethylamino | Cc1c[nH]c(N(C)C)n1 | Cc1[c][nH]c(N(C)C)n1 + [H] | 117.3 |
| tert-butyl | Cc1c[nH]c(C(C)(C)C)n1 | Cc1[c][nH]c(C(C)(C)C)n1 + [H] | 119.8 |
| amino | Cc1c[nH]c(N)n1 | Cc1[c][nH]c(N)n1 + [H] | 119.8 |
| mercapto | Cc1c[nH]c(S)n1 | Cc1[c][nH]c(S)n1 + [H] | 119.9 |
| vinyl | C=Cc1nc(C)c[nH]1 | C=Cc1nc(C)[c][nH]1 + [H] | 120.0 |
| methyl | Cc1c[nH]c(C)n1 | Cc1[c][nH]c(C)n1 + [H] | 120.0 |
| aminomethyl | Cc1c[nH]c(CN)n1 | Cc1[c][nH]c(CN)n1 + [H] | 120.0 |
| ethyl | CCc1nc(C)c[nH]1 | CCc1nc(C)[c][nH]1 + [H] | 120.1 |
| benzyl | Cc1c[nH]c(Cc2ccccc2)n1 | Cc1[c][nH]c(Cc2ccccc2)n1 + [H] | 120.1 |
| hydroxymethyl | Cc1c[nH]c(CO)n1 | Cc1[c][nH]c(CO)n1 + [H] | 120.1 |
| isopropyl | Cc1c[nH]c(C(C)C)n1 | Cc1[c][nH]c(C(C)C)n1 + [H] | 120.1 |
| formyl | Cc1c[nH]c(C=O)n1 | Cc1[c][nH]c(C=O)n1 + [H] | 120.1 |
| ethynyl | C#Cc1nc(C)c[nH]1 | C#Cc1nc(C)[c][nH]1 + [H] | 120.2 |
| phenyl | Cc1c[nH]c(-c2ccccc2)n1 | Cc1[c][nH]c(-c2ccccc2)n1 + [H] | 120.2 |
| acetyl | CC(=O)c1nc(C)c[nH]1 | CC(=O)c1nc(C)[c][nH]1 + [H] | 120.2 |
| cyclopropyl | Cc1c[nH]c(C2CC2)n1 | Cc1[c][nH]c(C2CC2)n1 + [H] | 120.2 |
| H | Cc1c[nH]cn1 | Cc1[c][nH]cn1 + [H] | 120.2 |
| methoxycarbonyl | COC(=O)c1nc(C)c[nH]1 | COC(=O)c1nc(C)[c][nH]1 + [H] | 120.3 |
| methylthio | CSc1nc(C)c[nH]1 | CSc1nc(C)[c][nH]1 + [H] | 120.3 |
| bromo | Cc1c[nH]c(Br)n1 | Cc1[c][nH]c(Br)n1 + [H] | 120.4 |
| chloro | Cc1c[nH]c(Cl)n1 | Cc1[c][nH]c(Cl)n1 + [H] | 120.4 |
| acetoxy | CC(=O)Oc1nc(C)c[nH]1 | CC(=O)Oc1nc(C)[c][nH]1 + [H] | 120.5 |
| methoxy | COc1nc(C)c[nH]1 | COc1nc(C)[c][nH]1 + [H] | 120.5 |
| carbamoyl | Cc1c[nH]c(C(N)=O)n1 | Cc1[c][nH]c(C(N)=O)n1 + [H] | 120.6 |
| cyano | Cc1c[nH]c(C#N)n1 | Cc1[c][nH]c(C#N)n1 + [H] | 120.7 |
| nitro | Cc1c[nH]c([N+](=O)[O-])n1 | Cc1[c][nH]c([N+](=O)[O-])n1 + [H] | 120.7 |
| methylsulfonyl | Cc1c[nH]c(S(C)(=O)=O)n1 | Cc1[c][nH]c(S(C)(=O)=O)n1 + [H] | 120.7 |
| hydroxy | Cc1c[nH]c(O)n1 | Cc1[c][nH]c(O)n1 + [H] | 120.7 |
| acetamido | CC(=O)Nc1nc(C)c[nH]1 | CC(=O)Nc1nc(C)[c][nH]1 + [H] | 120.8 |
| fluoro | Cc1c[nH]c(F)n1 | Cc1[c][nH]c(F)n1 + [H] | 120.8 |
| trifluoromethyl | Cc1c[nH]c(C(F)(F)F)n1 | Cc1[c][nH]c(C(F)(F)F)n1 + [H] | 120.8 |
| carboxy | Cc1c[nH]c(C(=O)O)n1 | Cc1[c][nH]c(C(=O)O)n1 + [H] | 120.9 |